Calculated bond strengths (gas phase, 298.15 K, ±0.5 kcal/mol)

CP(C)C(N)COC(F)(F)F:

| bond | radicals formed | bond dissociation enthalpy (kcal/mol) |
| --- | --- | --- |
| C-P | [CH3] + C[P]C(N)COC(F)(F)F | 75.2 |
| C-P | C[P]C + N[CH]COC(F)(F)F | 63.4 |
| C-N | CP(C)[CH]COC(F)(F)F + [NH2] | 81.9 |
| C-C | CP(C)[CH]N + [CH2]OC(F)(F)F | 80.1 |
| C-O | [CH2]C(N)P(C)C + [O]C(F)(F)F | 97.8 |
| C-O | CP(C)C(N)C[O] + F[C](F)F | 105.0 |
| C-F | CP(C)C(N)CO[C](F)F + [F] | 128.4 |
| C-H | [CH2]P(C)C(N)COC(F)(F)F + [H] | 98.1 |
| C-H | CP(C)[C](N)COC(F)(F)F + [H] | 87.0 |
| N-H | CP(C)C([NH])COC(F)(F)F + [H] | 98.1 |
| C-H | CP(C)C(N)[CH]OC(F)(F)F + [H] | 98.2 |

CP(C)CC(N)c1ccncc1:

| bond | radicals formed | bond dissociation enthalpy (kcal/mol) |
| --- | --- | --- |
| C-P | [CH3] + C[P]CC(N)c1ccncc1 | 74.5 |
| C-P | C[P]C + [CH2]C(N)c1ccncc1 | 74.3 |
| C-C | [CH2]P(C)C + N[CH]c1ccncc1 | 65.8 |
| C-N | CP(C)C[CH]c1ccncc1 + [NH2] | 73.7 |
| C-C | CP(C)C[CH]N + [c]1ccncc1 | 94.8 |
| C-H | [CH2]P(C)CC(N)c1ccncc1 + [H] | 97.7 |
| C-H | CP(C)[CH]C(N)c1ccncc1 + [H] | 96.4 |
| C-H | CP(C)C[C](N)c1ccncc1 + [H] | 78.7 |
| N-H | CP(C)CC([NH])c1ccncc1 + [H] | 101.6 |
| C-H | CP(C)CC(N)c1[c]cncc1 + [H] | 112.9 |
| C-H | CP(C)CC(N)c1c[c]ncc1 + [H] | 107.1 |